# Electron affinities of radicals, computed (gas phase, 298.15 K, ±2 kJ/mol)

radical: anion | electron affinity (kJ/mol)
CN(C)c1cccc(F)c1[O]: CN(C)c1cccc(F)c1[O-] | 209.7
CN(C)c1cccc([NH])c1C(F)(F)F: CN(C)c1cccc([NH-])c1C(F)(F)F | 209.0
CN(C)c1cccc([O])c1F: CN(C)c1cccc([O-])c1F | 231.1
COC(=O)c1c(Br)cccc1C([O])=O: COC(=O)c1c(Br)cccc1C(=O)[O-] | 393.6